## Bond lengths and angles, computed (isolated molecules, atoms numbered as in the SMILES, hydrogens last)

### CS(=O)(=O)c1cccc(S(=O)(=O)NCC#N)c1

| bond | length (Å) |
| --- | --- |
| C1-S2 | 1.764 |
| S2=O3 | 1.433 |
| S2=O4 | 1.432 |
| S2-C5 | 1.771 |
| C5:C6 | 1.391 |
| C6:C7 | 1.390 |
| C7:C8 | 1.390 |
| C8:C9 | 1.393 |
| C9-S10 | 1.763 |
| S10=O11 | 1.422 |
| S10=O12 | 1.424 |
| S10-N13 | 1.644 |
| N13-C14 | 1.448 |
| C14-C15 | 1.476 |
| C15#N16 | 1.156 |
| C9:C17 | 1.390 |
| C17:C5 | 1.388 |
| C1-H18 | 1.087 |
| C1-H19 | 1.086 |
| C1-H20 | 1.088 |
| C6-H21 | 1.081 |
| C7-H22 | 1.080 |
| C8-H23 | 1.080 |
| N13-H24 | 1.010 |
| C14-H25 | 1.088 |
| C14-H26 | 1.088 |
| C17-H27 | 1.081 |

| angle | value (degrees) |
| --- | --- |
| C1-S2-O3 | 108.2 |
| C1-S2-O4 | 108.2 |
| C1-S2-C5 | 102.9 |
| O3-S2-O4 | 120.9 |
| O3-S2-C5 | 107.7 |
| O4-S2-C5 | 107.5 |
| S2-C5-C6 | 119.6 |
| S2-C5-C17 | 118.9 |
| C6-C5-C17 | 121.5 |
| C5-C6-C7 | 119.5 |
| C6-C7-C8 | 120.1 |
| C7-C8-C9 | 119.4 |
| C8-C9-S10 | 119.2 |
| C8-C9-C17 | 121.4 |

### CC(=O)/C=C\N(C)CCl

| bond | length (Å) |
| --- | --- |
| C1-C2 | 1.510 |
| C2=O3 | 1.223 |
| C2-C4 | 1.464 |
| C4=C5 | 1.358 |
| C5-N6 | 1.368 |
| N6-C7 | 1.457 |
| N6-C8 | 1.416 |
| C8-Cl9 | 1.825 |
| C1-H10 | 1.090 |
| C1-H11 | 1.085 |
| C1-H12 | 1.090 |
| C4-H13 | 1.082 |
| C5-H14 | 1.083 |
| C7-H15 | 1.092 |
| C7-H16 | 1.086 |
| C7-H17 | 1.088 |
| C8-H18 | 1.081 |
| C8-H19 | 1.084 |

| angle | value (degrees) |
| --- | --- |
| C1-C2-O3 | 120.3 |
| C1-C2-C4 | 114.8 |
| O3-C2-C4 | 124.9 |
| C2-C4-C5 | 132.4 |
| C4-C5-N6 | 133.3 |
| C5-N6-C7 | 116.6 |
| C5-N6-C8 | 122.2 |
| C7-N6-C8 | 114.6 |
| N6-C8-Cl9 | 111.9 |

### CS[C@H]1CC[C@H](C(=O)O)CC1

| bond | length (Å) |
| --- | --- |
| C1-S2 | 1.801 |
| S2-C3 | 1.812 |
| C3-C4 | 1.524 |
| C4-C5 | 1.526 |
| C5-C6 | 1.522 |
| C6-C7 | 1.505 |
| C7=O8 | 1.204 |
| C7-O9 | 1.352 |
| C6-C10 | 1.534 |
| C10-C11 | 1.525 |
| C11-C3 | 1.525 |
| C1-H12 | 1.088 |
| C1-H13 | 1.087 |
| C1-H14 | 1.087 |
| C3-H15 | 1.095 |
| C4-H16 | 1.090 |
| C4-H17 | 1.093 |
| C5-H18 | 1.090 |
| C5-H19 | 1.092 |
| C6-H20 | 1.094 |
| O9-H21 | 0.965 |
| C10-H22 | 1.094 |
| C10-H23 | 1.089 |
| C11-H24 | 1.094 |
| C11-H25 | 1.090 |

| angle | value (degrees) |
| --- | --- |
| C1-S2-C3 | 100.2 |
| S2-C3-C4 | 113.0 |
| S2-C3-C11 | 108.0 |
| C4-C3-C11 | 110.5 |
| C3-C4-C5 | 111.1 |
| C4-C5-C6 | 110.7 |
| C5-C6-C7 | 111.4 |
| C5-C6-C10 | 110.8 |
| C7-C6-C10 | 109.6 |
| C6-C7-O8 | 126.1 |
| C6-C7-O9 | 111.7 |
| O8-C7-O9 | 122.2 |
| C6-C10-C11 | 110.9 |
| C10-C11-C3 | 111.2 |

### CC[C@@H](Cl)CCCF

| bond | length (Å) |
| --- | --- |
| C1-C2 | 1.520 |
| C2-C3 | 1.517 |
| C3-Cl4 | 1.806 |
| C3-C5 | 1.516 |
| C5-C6 | 1.521 |
| C6-C7 | 1.507 |
| C7-F8 | 1.393 |
| C1-H9 | 1.088 |
| C1-H10 | 1.088 |
| C1-H11 | 1.090 |
| C2-H12 | 1.092 |
| C2-H13 | 1.093 |
| C3-H14 | 1.090 |
| C5-H15 | 1.092 |
| C5-H16 | 1.093 |
| C6-H17 | 1.091 |
| C6-H18 | 1.092 |
| C7-H19 | 1.089 |
| C7-H20 | 1.090 |

| angle | value (degrees) |
| --- | --- |
| C1-C2-C3 | 114.0 |
| C2-C3-Cl4 | 109.6 |
| C2-C3-C5 | 112.9 |
| Cl4-C3-C5 | 109.4 |
| C3-C5-C6 | 113.9 |
| C5-C6-C7 | 112.4 |
| C6-C7-F8 | 109.9 |

### C=C(CO/C=C\Cl)[Si](C)(C)C

| bond | length (Å) |
| --- | --- |
| C1=C2 | 1.339 |
| C2-C3 | 1.504 |
| C3-O4 | 1.433 |
| O4-C5 | 1.349 |
| C5=C6 | 1.332 |
| C6-Cl7 | 1.720 |
| C2-Si8 | 1.884 |
| Si8-C9 | 1.867 |
| Si8-C10 | 1.865 |
| Si8-C11 | 1.868 |
| C1-H12 | 1.086 |
| C1-H13 | 1.082 |
| C3-H14 | 1.094 |
| C3-H15 | 1.089 |
| C5-H16 | 1.083 |
| C6-H17 | 1.076 |
| C9-H18 | 1.091 |
| C9-H19 | 1.091 |
| C9-H20 | 1.091 |
| C10-H21 | 1.090 |
| C10-H22 | 1.092 |
| C10-H23 | 1.091 |
| C11-H24 | 1.091 |
| C11-H25 | 1.090 |
| C11-H26 | 1.091 |

| angle | value (degrees) |
| --- | --- |
| C1-C2-C3 | 118.9 |
| C1-C2-Si8 | 122.5 |
| C3-C2-Si8 | 118.6 |
| C2-C3-O4 | 111.9 |
| C3-O4-C5 | 114.0 |
| O4-C5-C6 | 122.8 |
| C5-C6-Cl7 | 122.4 |
| C2-Si8-C9 | 107.8 |
| C2-Si8-C10 | 110.6 |
| C2-Si8-C11 | 108.5 |
| C9-Si8-C10 | 109.8 |
| C9-Si8-C11 | 110.6 |
| C10-Si8-C11 | 109.5 |